# Isomers (calculated, isolated molecules, 298.15 K, ±0.2 kcal/mol)

## C3H6FN

| isomer | ΔH relative to the lowest isomer listed (kcal/mol) |
| --- | --- |
| C/N=C/CF | 0.0 |
| C/N=C\CF | 3.5 |

## C13H16O

| isomer | ΔH relative to the lowest isomer listed (kcal/mol) |
| --- | --- |
| C=CCCO/C=C/c1ccc(C)cc1 | 0.0 |
| C=CCCO/C=C\c1ccc(C)cc1 | 0.3 |